**Calculated geometry and vibrations (gas phase, Å, at the energy minimum)**

**S[C@@H]1CCCN[C@@H]1COc1nncc2ccccc12, C14H17N3OS**

Vibrational wavenumbers, cm⁻¹: 22, 30, 61, 103, 129, 141, 165, 172, 189, 241, 279, 308, 330, 351, 364, 385, 427, 453, 458, 472, 502, 509, 551, 581, 612, 620, 650, 676, 680, 734, 773, 808, 817, 835, 867, 885, 886, 894, 909, 928, 937, 949, 986, 996, 1006, 1012, 1034, 1036, 1056, 1077, 1098, 1129, 1132, 1139, 1159, 1177, 1191, 1201, 1236, 1253, 1276, 1283, 1291, 1309, 1328, 1334, 1343, 1357, 1372, 1390, 1392, 1400, 1412, 1449, 1458, 1470, 1484, 1490, 1492, 1508, 1514, 1534, 1599, 1635, 1670, 2681, 2914, 2931, 3013, 3048, 3059, 3081, 3089, 3090, 3097, 3150, 3173, 3185, 3195, 3207, 3221, 3503
Zero-point energy: 777.7 kJ/mol
Entropy at 298.15 K (vibrations below 60 cm^-1 counted as 60): 530.2 J/(mol K)
Rotational constants (GHz): 0.832, 0.170, 0.154

36
C14H17N3OS
S -2.7826 1.6005 2.9809
C -1.3021 0.5446 2.8384
C -0.2494 0.8561 3.9017
C 0.4210 2.2002 3.6418
C 0.9435 2.2621 2.2149
N -0.1455 1.9987 1.2798
C -0.6719 0.6524 1.4454
C -1.6569 0.3069 0.3274
O -1.1824 -0.7358 -0.5466
C -0.2247 -0.4260 -1.4256
N 0.3096 0.7620 -1.4162
N 1.2910 1.0791 -2.3205
C 1.6749 0.1812 -3.1814
C 1.1404 -1.1387 -3.2589
C 1.5632 -2.0956 -4.2014
C 0.9877 -3.3453 -4.2044
C -0.0181 -3.6724 -3.2744
C -0.4441 -2.7488 -2.3464
C 0.1404 -1.4699 -2.3370
H -2.2396 2.6377 2.3286
H -1.6785 -0.4708 2.9768
H 0.5074 0.0654 3.8637
H -0.7035 0.8302 4.8917
H -0.2997 3.0048 3.7952
H 1.2393 2.3522 4.3463
H 1.3531 3.2476 1.9978
H 1.7582 1.5291 2.0980
H 0.1817 2.0781 0.3234
H 0.1350 -0.1006 1.4133
H -2.5739 -0.1055 0.7367
H -1.8924 1.1934 -0.2592
H 2.4534 0.4928 -3.8667
H 2.3345 -1.8373 -4.9142
H 1.3063 -4.0845 -4.9252
H -0.4596 -4.6584 -3.2939
H -1.2159 -2.9855 -1.6298

**S[C@@H]1CCCN[C@H]1COc1nncc2ccccc12, C14H17N3OS**

Vibrational wavenumbers, cm⁻¹: 22, 29, 52, 95, 111, 148, 150, 174, 185, 196, 218, 275, 290, 330, 348, 386, 396, 428, 444, 456, 479, 494, 524, 554, 581, 612, 654, 676, 736, 765, 772, 792, 808, 814, 851, 884, 886, 896, 916, 922, 927, 960, 984, 1000, 1010, 1012, 1031, 1038, 1058, 1099, 1115, 1123, 1137, 1167, 1175, 1179, 1194, 1204, 1243, 1252, 1260, 1273, 1289, 1298, 1320, 1338, 1346, 1358, 1373, 1382, 1392, 1398, 1417, 1446, 1454, 1469, 1484, 1492, 1494, 1509, 1510, 1533, 1598, 1635, 1671, 2691, 2916, 2934, 3014, 3043, 3052, 3072, 3088, 3091, 3097, 3145, 3171, 3184, 3194, 3206, 3219, 3542
Zero-point energy: 775.5 kJ/mol
Entropy at 298.15 K (vibrations below 60 cm^-1 counted as 60): 541.6 J/(mol K)
Rotational constants (GHz): 0.707, 0.164, 0.141

36
C14H17N3OS
S -3.2654 1.1057 -2.5111
C -1.5067 0.8223 -2.8701
C -1.3321 0.0253 -4.1598
C 0.1396 -0.2298 -4.4659
C 0.8163 -0.8663 -3.2656
N 0.6401 0.0030 -2.1114
C -0.7559 0.1469 -1.7205
C -0.8186 0.9550 -0.4462
O -0.1086 0.1893 0.5425
C -0.0432 0.7169 1.7736
N -0.5798 1.8801 2.0020
N -0.5182 2.4168 3.2623
C 0.0746 1.7500 4.2111
C 0.6836 0.4725 4.0381
C 1.3163 -0.2370 5.0771
C 1.8734 -1.4676 4.8179
C 1.8175 -2.0195 3.5234
C 1.2041 -1.3392 2.4959
C 0.6298 -0.0814 2.7537
H -3.6186 -0.1861 -2.5074
H -1.0920 1.8252 -3.0015
H -1.8471 -0.9336 -4.0394
H -1.8234 0.5496 -4.9789
H 0.2318 -0.8775 -5.3387
H 0.6405 0.7129 -4.6933
H 0.3861 -1.8667 -3.0991
H 1.8836 -0.9890 -3.4443
H 1.1657 -0.3414 -1.3194
H -1.2340 -0.8315 -1.5376
H -0.3297 1.9206 -0.5749
H -1.8410 1.1148 -0.1157
H 0.0847 2.2284 5.1828
H 1.3552 0.1928 6.0688
H 2.3586 -2.0184 5.6109
H 2.2610 -2.9876 3.3391
H 1.1517 -1.7553 1.5013

**S[C@@H]1CCCc2cnccc2[C@H]1CCCc1nnon1, C14H18N4OS**

Vibrational wavenumbers, cm⁻¹: 15, 29, 34, 43, 70, 96, 101, 156, 196, 203, 216, 225, 254, 267, 301, 341, 344, 372, 384, 414, 454, 485, 512, 532, 603, 610, 657, 658, 669, 691, 704, 731, 757, 780, 787, 817, 840, 851, 864, 882, 919, 940, 948, 967, 976, 993, 1007, 1037, 1048, 1052, 1065, 1076, 1084, 1097, 1114, 1148, 1154, 1159, 1193, 1219, 1229, 1235, 1251, 1261, 1281, 1289, 1301, 1313, 1323, 1336, 1345, 1355, 1363, 1369, 1381, 1385, 1404, 1412, 1447, 1464, 1485, 1488, 1496, 1498, 1508, 1510, 1526, 1604, 1604, 1642, 2693, 3018, 3025, 3034, 3038, 3043, 3045, 3046, 3062, 3070, 3078, 3092, 3096, 3098, 3117, 3153, 3170, 3198
Zero-point energy: 815.4 kJ/mol
Entropy at 298.15 K (vibrations below 60 cm^-1 counted as 60): 570.8 J/(mol K)
Rotational constants (GHz): 0.519, 0.180, 0.145

38
C14H18N4OS
S 2.3738 1.5597 1.2332
C 1.8327 0.0478 0.3706
C 2.7730 -0.3399 -0.7714
C 2.7406 0.5535 -2.0088
C 1.3422 0.7261 -2.6401
C 0.4720 -0.4785 -2.4314
C 0.1656 -1.3403 -3.4789
N -0.5397 -2.4683 -3.3552
C -0.9648 -2.7706 -2.1296
C -0.7262 -1.9763 -1.0123
C 0.0006 -0.7995 -1.1490
C 0.3287 0.1295 -0.0003
C -0.5360 -0.0650 1.2403
C -1.9874 0.3454 1.0317
C -2.8375 0.1492 2.2888
C -2.3592 0.9936 3.4124
N -2.3509 2.3785 3.3668
N -1.8720 2.7903 4.4497
O -1.5534 1.6855 5.2291
N -1.8750 0.5612 4.5365
H 2.1691 2.4018 0.2127
H 1.9382 -0.7155 1.1471
H 3.7890 -0.3613 -0.3773
H 2.5291 -1.3623 -1.0685
H 3.1554 1.5354 -1.7745
H 3.4080 0.1065 -2.7468
H 1.4463 0.9223 -3.7071
H 0.8534 1.6038 -2.2126
H 0.5116 -1.1053 -4.4794
H -1.5255 -3.6916 -2.0313
H -1.1130 -2.2898 -0.0529
H 0.1450 1.1462 -0.3605
H -0.1025 0.5399 2.0398
H -0.4804 -1.1040 1.5785
H -2.0261 1.3969 0.7380
H -2.4356 -0.2269 0.2190
H -2.8145 -0.8905 2.6131
H -3.8745 0.4129 2.0808

**S[C@@H]1CCN[C@@H]2C[C@@H]12, C6H11NS**

Vibrational wavenumbers, cm⁻¹: 102, 201, 235, 259, 328, 339, 425, 446, 502, 535, 704, 774, 797, 806, 879, 884, 906, 923, 981, 1035, 1043, 1066, 1076, 1097, 1132, 1174, 1216, 1222, 1241, 1266, 1288, 1299, 1347, 1381, 1418, 1444, 1458, 1485, 1505, 1519, 2701, 3042, 3048, 3058, 3076, 3090, 3100, 3137, 3142, 3234, 3540
Zero-point energy: 430.1 kJ/mol
Entropy at 298.15 K (vibrations below 60 cm^-1 counted as 60): 360.4 J/(mol K)
Rotational constants (GHz): 2.858, 1.353, 1.023

19
C6H11NS
S 0.1025 2.0128 2.0359
C -0.0360 1.2267 0.3980
C -1.4051 0.4546 0.3299
C -1.2664 -1.0919 0.3934
N -0.3265 -1.6956 -0.6033
C 0.5049 -0.6191 -1.0561
C 1.9702 -0.2828 -0.9233
C 0.9754 0.1494 0.1294
H 1.3568 2.4554 1.8909
H -0.0226 2.0037 -0.3647
H -2.0645 0.7634 1.1434
H -1.9054 0.7323 -0.5986
H -0.9281 -1.3687 1.3923
H -2.2529 -1.5357 0.2613
H -0.8431 -2.1114 -1.3653
H 0.0522 0.0334 -1.8015
H 2.3437 0.4003 -1.6732
H 2.6796 -1.0182 -0.5740
H 1.0652 -0.5088 0.9856